**Vibrations, computed (gas phase, harmonic)**

**CN[C@@H]1CN(C(F)F)[C@@H](N)[C@H]1NC(=O)c1cnnnc1, C10H15F2N7O**

Harmonic vibrations (cm^-1): 9, 31, 36, 53, 71, 87, 95, 108, 140, 148, 179, 192, 206, 240, 257, 271, 312, 332, 358, 364, 385, 400, 436, 445, 492, 570, 585, 613, 623, 658, 671, 720, 762, 776, 783, 785, 827, 877, 911, 946, 950, 957, 974, 997, 1017, 1027, 1055, 1071, 1086, 1089, 1113, 1142, 1154, 1168, 1175, 1188, 1193, 1203, 1216, 1219, 1251, 1276, 1293, 1304, 1325, 1342, 1371, 1372, 1382, 1394, 1403, 1420, 1434, 1455, 1465, 1502, 1508, 1527, 1532, 1546, 1570, 1622, 1671, 1728, 3006, 3014, 3034, 3051, 3085, 3090, 3112, 3128, 3130, 3179, 3215, 3505, 3523, 3563, 3591
Zero-point energy: 728 kJ/mol
Entropy at 298.15 K (vibrations below 60 cm^-1 counted as 60): 594.6 J/(mol K)
Rotational constants (GHz): 0.651, 0.164, 0.145

**CN[C@@H]1CN(C(F)F)[C@H](N)[C@@H]1NC(=O)c1cnnnc1, C10H15F2N7O**

Harmonic vibrations (cm^-1): 10, 30, 42, 48, 55, 77, 106, 123, 155, 174, 192, 205, 237, 248, 258, 292, 306, 325, 360, 372, 383, 409, 431, 481, 520, 570, 622, 629, 670, 671, 714, 728, 768, 784, 791, 824, 880, 896, 912, 943, 947, 953, 962, 996, 998, 1004, 1028, 1058, 1066, 1089, 1103, 1145, 1148, 1159, 1171, 1175, 1182, 1189, 1209, 1224, 1261, 1288, 1292, 1320, 1341, 1348, 1365, 1372, 1375, 1389, 1395, 1402, 1438, 1445, 1463, 1500, 1506, 1512, 1527, 1542, 1570, 1622, 1637, 1728, 2994, 3055, 3069, 3075, 3083, 3089, 3128, 3131, 3139, 3179, 3213, 3491, 3502, 3541, 3591
Zero-point energy: 730 kJ/mol
Entropy at 298.15 K (vibrations below 60 cm^-1 counted as 60): 587.8 J/(mol K)
Rotational constants (GHz): 0.696, 0.167, 0.146

**COC(=O)c1coc(C2CC2)n1, C8H9NO3**

Harmonic vibrations (cm^-1): 25, 63, 91, 93, 148, 165, 194, 255, 321, 368, 414, 428, 493, 617, 691, 746, 776, 799, 820, 829, 834, 914, 920, 961, 971, 1041, 1065, 1095, 1117, 1127, 1143, 1169, 1186, 1209, 1214, 1224, 1237, 1314, 1373, 1445, 1467, 1480, 1497, 1508, 1513, 1623, 1637, 1776, 3066, 3148, 3153, 3156, 3183, 3209, 3246, 3259, 3310
Zero-point energy: 431 kJ/mol
Entropy at 298.15 K (vibrations below 60 cm^-1 counted as 60): 440.9 J/(mol K)
Rotational constants (GHz): 2.049, 0.521, 0.431

**CC(=O)NCOCOC[Si](C)(C)C, C8H19NO3Si**

Harmonic vibrations (cm^-1): 19, 41, 52, 56, 74, 98, 103, 115, 143, 156, 173, 179, 188, 196, 213, 235, 248, 298, 321, 381, 470, 492, 542, 605, 613, 638, 670, 678, 684, 698, 716, 721, 784, 823, 867, 877, 883, 885, 946, 969, 997, 1059, 1079, 1106, 1144, 1165, 1199, 1240, 1280, 1284, 1290, 1296, 1302, 1336, 1362, 1399, 1426, 1444, 1458, 1461, 1464, 1469, 1471, 1478, 1480, 1486, 1492, 1497, 1515, 1547, 1766, 2981, 3025, 3027, 3028, 3029, 3033, 3044, 3050, 3089, 3109, 3110, 3111, 3112, 3114, 3118, 3126, 3166, 3166, 3633
Zero-point energy: 711 kJ/mol
Entropy at 298.15 K (vibrations below 60 cm^-1 counted as 60): 573.9 J/(mol K)
Rotational constants (GHz): 0.932, 0.411, 0.326